Molecules relaxed and distorted, calculated positions (Å). Atoms in the order of the SMILES, hydrogens last

**C[S@@](=O)c1cc(C2CC2)on1**

1.196 eV higher:
atom x y z
C1 -2.894 2.035 -1.519
S2 -3.163 0.573 -0.513
O3 -3.473 -0.555 -1.418
C4 -1.447 0.361 -0.056
C5 -0.737 -0.858 -0.149
C6 0.480 -0.541 0.368
C7 1.707 -1.313 0.567
C8 2.580 -1.026 1.765
C9 2.890 -0.519 0.492
O10 0.499 0.752 0.746
N11 -0.744 1.328 0.471
H12 -2.441 2.802 -0.893
H13 -3.868 2.351 -1.880
H14 -2.242 1.765 -2.345
H15 -1.086 -1.790 -0.553
H16 1.628 -2.340 0.246
H17 3.043 -1.873 2.245
H18 2.250 -0.237 2.424
H19 3.831 -1.215 -0.060
H20 3.029 0.413 0.149

Relaxed:
atom x y z
C1 -2.894 2.035 -1.519
S2 -3.163 0.573 -0.513
O3 -3.473 -0.555 -1.418
C4 -1.447 0.361 -0.056
C5 -0.737 -0.858 -0.149
C6 0.480 -0.541 0.368
C7 1.707 -1.313 0.567
C8 2.580 -1.026 1.765
C9 3.046 -0.635 0.400
O10 0.499 0.752 0.746
N11 -0.744 1.328 0.471
H12 -2.441 2.802 -0.893
H13 -3.868 2.351 -1.880
H14 -2.242 1.765 -2.345
H15 -1.086 -1.790 -0.553
H16 1.628 -2.340 0.246
H17 3.043 -1.873 2.245
H18 2.250 -0.237 2.424
H19 3.831 -1.215 -0.060
H20 3.029 0.413 0.149

**Nc1ccc(N(N)C(=O)O)cc1**

Relaxed:
atom x y z
N1 -3.437 -1.517 -0.242
C2 -2.150 -0.983 -0.133
C3 -1.500 -0.941 1.102
C4 -0.205 -0.459 1.205
C5 0.471 -0.018 0.072
N6 1.806 0.465 0.191
N7 2.645 -0.231 1.088
C8 2.252 1.673 -0.244
O9 3.354 2.118 0.003
O10 1.336 2.343 -0.974
C11 -0.155 -0.086 -1.167
C12 -1.459 -0.554 -1.266
H13 -3.982 -1.449 0.602
H14 -3.956 -1.177 -1.035
H15 -2.014 -1.288 1.989
H16 0.297 -0.439 2.160
H17 3.326 -0.740 0.534
H18 3.175 0.472 1.592
H19 1.764 3.178 -1.190
H20 0.369 0.236 -2.054
H21 -1.938 -0.602 -2.235

2.902 eV higher:
atom x y z
N1 -3.437 -1.517 -0.242
C2 -2.150 -0.983 -0.133
C3 -1.500 -0.941 1.102
C4 -0.355 -0.465 0.918
C5 0.471 -0.018 0.072
N6 1.806 0.465 0.191
N7 2.645 -0.231 1.088
C8 2.252 1.673 -0.244
O9 3.354 2.118 0.003
O10 1.336 2.343 -0.974
C11 -0.155 -0.086 -1.167
C12 -1.459 -0.554 -1.266
H13 -3.982 -1.449 0.602
H14 -3.956 -1.177 -1.035
H15 -2.014 -1.288 1.989
H16 0.297 -0.439 2.160
H17 3.326 -0.740 0.534
H18 3.175 0.472 1.592
H19 1.764 3.178 -1.190
H20 0.369 0.236 -2.054
H21 -1.938 -0.602 -2.235

**CC(=O)CCOCCCO**

Relaxed:
atom x y z
C1 1.516 -2.372 -1.067
C2 0.120 -2.081 -1.534
O3 -0.788 -2.874 -1.415
C4 -0.143 -0.715 -2.151
C5 -1.097 0.062 -1.270
O6 -0.449 0.273 -0.029
C7 -1.285 0.923 0.918
C8 -0.506 1.133 2.199
C9 0.730 1.999 2.011
O10 1.753 1.344 1.283
H11 2.220 -2.239 -1.889
H12 1.785 -1.650 -0.293
H13 1.582 -3.381 -0.674
H14 -0.603 -0.870 -3.126
H15 0.781 -0.153 -2.282
H16 -1.358 1.023 -1.724
H17 -2.013 -0.517 -1.117
H18 -1.610 1.887 0.508
H19 -2.175 0.310 1.095
H20 -0.210 0.167 2.611
H21 -1.172 1.612 2.920
H22 0.445 2.937 1.518
H23 1.157 2.252 2.979
H24 1.320 0.931 0.531

4.153 eV higher:
atom x y z
C1 1.622 -2.367 -1.129
C2 0.124 -2.145 -1.452
O3 -0.723 -2.793 -1.365
C4 -0.205 -0.732 -2.211
C5 -1.047 0.035 -1.225
O6 -0.386 0.268 -0.034
C7 -1.169 0.955 0.886
C8 -0.466 1.147 2.138
C9 0.766 2.024 2.062
O10 1.747 1.507 1.266
H11 2.231 -2.148 -1.858
H12 1.736 -1.620 -0.359
H13 1.526 -3.277 -0.771
H14 -0.734 -0.855 -3.007
H15 0.709 -0.179 -2.303
H16 -1.279 1.050 -1.741
H17 -2.098 -0.448 -1.181
H18 -1.642 1.783 0.493
H19 -2.206 0.243 0.991
H20 -0.094 0.086 2.485
H21 -1.243 1.525 3.071
H22 0.352 2.994 1.659
H23 1.174 2.247 2.927
H24 1.392 0.932 0.534

**C=C[C@@H](N/C=C\CN)[C@H]1CO1**

Relaxed:
atom x y z
C1 0.392 1.096 -3.082
C2 0.012 1.364 -1.834
C3 -0.526 0.334 -0.887
N4 0.220 0.334 0.363
C5 1.571 0.023 0.307
C6 2.293 -0.460 1.331
C7 1.726 -0.757 2.689
N8 0.465 -1.506 2.587
C9 -1.960 0.647 -0.554
C10 -3.057 -0.003 -1.259
O11 -2.691 -0.415 0.063
H12 0.754 1.873 -3.740
H13 0.349 0.090 -3.475
H14 0.077 2.375 -1.445
H15 -0.506 -0.649 -1.377
H16 -0.246 -0.187 1.101
H17 2.053 0.240 -0.638
H18 3.353 -0.604 1.176
H19 2.480 -1.275 3.288
H20 1.496 0.178 3.208
H21 0.084 -1.688 3.505
H22 0.635 -2.402 2.149
H23 -2.128 1.620 -0.104
H24 -4.016 0.493 -1.331
H25 -2.830 -0.720 -2.039

1.281 eV higher:
atom x y z
C1 0.392 1.096 -3.082
C2 0.000 1.162 -1.912
C3 -0.526 0.334 -0.887
N4 0.220 0.334 0.363
C5 1.571 0.023 0.307
C6 2.293 -0.460 1.331
C7 1.726 -0.757 2.689
N8 0.465 -1.506 2.587
C9 -1.960 0.647 -0.554
C10 -3.057 -0.003 -1.259
O11 -2.691 -0.415 0.063
H12 0.754 1.873 -3.740
H13 0.349 0.090 -3.475
H14 0.077 2.375 -1.445
H15 -0.506 -0.649 -1.377
H16 -0.246 -0.187 1.101
H17 2.053 0.240 -0.638
H18 3.353 -0.604 1.176
H19 2.480 -1.275 3.288
H20 1.496 0.178 3.208
H21 0.084 -1.688 3.505
H22 0.635 -2.402 2.149
H23 -2.128 1.620 -0.104
H24 -4.016 0.493 -1.331
H25 -2.830 -0.720 -2.039